Interaction energies, computed (gas phase, molecules kept rigid in the shapes that they have in contact, zero with the same shapes far apart, from a machine-learned potential, ±0.1 kcal/mol):

**CO[C@@](C)(O)Cl and ethylene, C=C, Cl···C**

distance (Å)  interaction energy (kcal/mol)
3.44          -2.2
3.64          -4.1
3.84          -4.5
4.04          -4.3
4.24          -3.7
4.54          -2.8
4.84          -2.1
5.34          -1.2
5.84          -0.7
6.84          -0.2
7.84          -0.1
9.84          0.0

**COC[C@@H](N)O and trimethylamine, CN(C)C, H···N**

distance (Å)  interaction energy (kcal/mol)
1.48          -2.6
1.68          -8.3
1.88          -9.5
2.08          -8.9
2.28          -7.5
2.58          -5.5
2.88          -3.9
3.38          -2.1
3.88          -1.1
4.88          -0.4
5.88          -0.2
7.88          0.0

**NC/C=C/S and hydrogen cyanide, C#N, N···H**

distance (Å)  interaction energy (kcal/mol)
1.67          -3.3
1.87          -6.2
2.07          -6.8
2.27          -6.5
2.47          -5.7
2.77          -4.5
3.07          -3.4
3.57          -2.2
4.07          -1.4
5.07          -0.7
6.07          -0.4
8.07          -0.1

**CCC/N=N/C and methyl formate, COC=O, C···C**

distance (Å)  interaction energy (kcal/mol)
3.16          -1.0
3.36          -2.5
3.56          -2.8
3.76          -2.7
3.96          -2.3
4.26          -1.7
4.56          -1.3
5.06          -0.7
5.56          -0.4
6.56          -0.2
7.56          -0.1
9.56          0.0

**C=COCF and hydrogen cyanide, C#N, C···C**

distance (Å)  interaction energy (kcal/mol)
3.18          -3.0
3.38          -3.9
3.58          -4.2
3.78          -4.0
3.98          -3.7
4.28          -3.1
4.58          -2.5
5.08          -1.7
5.58          -1.2
6.58          -0.7
7.58          -0.4
9.58          -0.2

**CO/C=C/Cl and fluoromethane, CF, Cl···C**

distance (Å)  interaction energy (kcal/mol)
3.43          -1.7
3.63          -3.0
3.83          -3.3
4.03          -3.1
4.23          -2.8
4.53          -2.3
4.83          -1.8
5.33          -1.2
5.83          -0.8
6.83          -0.4
7.83          -0.2
9.83          -0.1